**Tautomers (computed, isolated molecules, 298.15 K, machine-learned potential, ±0.4 kcal/mol)**

{"tautomer_a": "CC(C)C(C)CC(=O)O", "tautomer_b": "CC(C)C(C)C=C(O)O", "delta_h_a_to_b_kcal_per_mol": 25.1, "delta_g_a_to_b_kcal_per_mol": 25.0}
{"tautomer_a": "CSN=CC=CO", "tautomer_b": "CSNC=CC=O", "delta_h_a_to_b_kcal_per_mol": -2.4, "delta_g_a_to_b_kcal_per_mol": -2.7}
{"tautomer_a": "CSN=CC=CO", "tautomer_b": "CSN=CCC=O", "delta_h_a_to_b_kcal_per_mol": 3.5, "delta_g_a_to_b_kcal_per_mol": 2.2}
{"tautomer_a": "NC(=O)C=CCC(N)=O", "tautomer_b": "N=C(O)CC=CC(N)=O", "delta_h_a_to_b_kcal_per_mol": 11.8, "delta_g_a_to_b_kcal_per_mol": 12.4}
{"tautomer_a": "NC(=O)C=CCC(N)=O", "tautomer_b": "NC(=O)C=CC=C(N)O", "delta_h_a_to_b_kcal_per_mol": 14.0, "delta_g_a_to_b_kcal_per_mol": 14.2}
{"tautomer_a": "NC(=O)C=CCC(N)=O", "tautomer_b": "N=C(O)C=CCC(N)=O", "delta_h_a_to_b_kcal_per_mol": 14.0, "delta_g_a_to_b_kcal_per_mol": 14.6}
{"tautomer_a": "NC(=O)C=CCC(N)=O", "tautomer_b": "N=C(O)C=CC=C(N)O", "delta_h_a_to_b_kcal_per_mol": 29.1, "delta_g_a_to_b_kcal_per_mol": 28.8}
{"tautomer_a": "CN(C)NCC(=O)O", "tautomer_b": "CN(C)NC=C(O)O", "delta_h_a_to_b_kcal_per_mol": 21.2, "delta_g_a_to_b_kcal_per_mol": 20.8}
{"tautomer_a": "C[SiH2]CC(=O)O", "tautomer_b": "C[SiH2]C=C(O)O", "delta_h_a_to_b_kcal_per_mol": 21.0, "delta_g_a_to_b_kcal_per_mol": 21.1}
{"tautomer_a": "CC(=O)Oc1cocn1", "tautomer_b": "C=C(O)Oc1cocn1", "delta_h_a_to_b_kcal_per_mol": 26.0, "delta_g_a_to_b_kcal_per_mol": 26.7}
{"tautomer_a": "CC(=O)NCOC(C)=S", "tautomer_b": "C=C(O)NCOC(=C)S", "delta_h_a_to_b_kcal_per_mol": 40.0, "delta_g_a_to_b_kcal_per_mol": 40.7}
{"tautomer_a": "CC(=O)NCOC(C)=S", "tautomer_b": "C=C(O)NCOC(C)=S", "delta_h_a_to_b_kcal_per_mol": 26.5, "delta_g_a_to_b_kcal_per_mol": 27.3}
{"tautomer_a": "CC(=O)NCOC(C)=S", "tautomer_b": "C=C(S)OCNC(C)=O", "delta_h_a_to_b_kcal_per_mol": 16.2, "delta_g_a_to_b_kcal_per_mol": 16.6}
{"tautomer_a": "CC(=O)NCOC(C)=S", "tautomer_b": "CC(=S)OCN=C(C)O", "delta_h_a_to_b_kcal_per_mol": 15.5, "delta_g_a_to_b_kcal_per_mol": 16.0}
{"tautomer_a": "COC(=O)CC=[N+]=[N-]", "tautomer_b": "COC(O)=CC=[N+]=[N-]", "delta_h_a_to_b_kcal_per_mol": 20.4, "delta_g_a_to_b_kcal_per_mol": 20.5}
{"tautomer_a": "O=NOCC(=O)CS", "tautomer_b": "O=NOCC(O)C=S", "delta_h_a_to_b_kcal_per_mol": 10.6, "delta_g_a_to_b_kcal_per_mol": 11.1}
{"tautomer_a": "O=NOCC(=O)CS", "tautomer_b": "O=NOC=C(O)CS", "delta_h_a_to_b_kcal_per_mol": 7.1, "delta_g_a_to_b_kcal_per_mol": 7.0}
{"tautomer_a": "O=NOCC(=O)CS", "tautomer_b": "O=NOCC(O)=CS", "delta_h_a_to_b_kcal_per_mol": 4.5, "delta_g_a_to_b_kcal_per_mol": 4.9}
{"tautomer_a": "NC(CCl)C[N+](=O)[O-]", "tautomer_b": "NC(C=[N+]([O-])O)CCl", "delta_h_a_to_b_kcal_per_mol": 11.9, "delta_g_a_to_b_kcal_per_mol": 11.9}
{"tautomer_a": "CSc1ccnc(C)n1", "tautomer_b": "C=C1N=C(SC)C=CN1", "delta_h_a_to_b_kcal_per_mol": 22.1, "delta_g_a_to_b_kcal_per_mol": 22.5}
{"tautomer_a": "CSc1ccnc(C)n1", "tautomer_b": "C=C1N=CC=C(SC)N1", "delta_h_a_to_b_kcal_per_mol": 28.7, "delta_g_a_to_b_kcal_per_mol": 28.7}
{"tautomer_a": "COC(=O)C1COO1", "tautomer_b": "COC(O)=C1COO1", "delta_h_a_to_b_kcal_per_mol": 28.2, "delta_g_a_to_b_kcal_per_mol": 27.4}